Deprotonation enthalpies (computed, isolated molecules, 298.15 K, machine-learned potential, ±0.02 eV)

CP(C)C(O)C=Cc1ccc(N)cc1

| ion formed | atom | deprotonation enthalpy (eV) |
| --- | --- | --- |
| CP(C)C(O)C=Cc1ccc([NH-])cc1 | N | 15.374 |
| CP(C)C([O-])C=Cc1ccc(N)cc1 | O | 15.657 |

CS(=O)(=O)C=CC(O)CO

| ion formed | atom | deprotonation enthalpy (eV) |
| --- | --- | --- |
| CS(=O)(=O)C=CC([O-])CO | O | 15.052 |
| CS(=O)(=O)C=CC(O)C[O-] | O | 15.152 |
| [CH2-]S(=O)(=O)C=CC(O)CO | C | 15.427 |

CS(=O)C(O)C=Cc1ccco1

| ion formed | atom | deprotonation enthalpy (eV) |
| --- | --- | --- |
| CS(=O)C([O-])C=Cc1ccco1 | O | 15.052 |
| CS(=O)[C-](O)C=Cc1ccco1 | C | 15.399 |
| [CH2-]S(=O)C(O)C=Cc1ccco1 | C | 15.790 |